**Calculated vibrations of C[S@@](=O)CC(=O)C[SiH3], C4H10O2SSi (gas phase, harmonic)**

Harmonic vibrations (cm^-1): 26, 52, 104, 132, 142, 168, 209, 270, 319, 372, 430, 491, 535, 569, 647, 670, 697, 798, 841, 874, 896, 944, 956, 964, 971, 994, 1063, 1129, 1156, 1188, 1217, 1284, 1343, 1445, 1451, 1456, 1471, 1745, 2248, 2268, 2273, 3041, 3051, 3070, 3119, 3142, 3158, 3165
Zero-point energy: 3.630 eV
Entropy at 298.15 K (vibrations below 60 cm^-1 counted as 60): 428.6 J/(mol K)
Rotational constants (GHz): 2.534, 0.822, 0.710